## Calculated enthalpies of homolysis (gas phase, 298.15 K, machine-learned potential, ±0.02 eV)

### c1ncc2sccc2n1

| bond | radicals formed | enthalpy of homolysis (eV) |
| --- | --- | --- |
| C-H | [c]1ncc2sccc2n1 + [H] | 4.737 |
| C-H | [c]1ncnc2ccsc12 + [H] | 4.602 |
| C-H | [c]1cc2ncncc2s1 + [H] | 5.074 |
| C-H | [c]1csc2cncnc12 + [H] | 5.096 |

### c1ncc2scnc2n1

| bond | radicals formed | enthalpy of homolysis (eV) |
| --- | --- | --- |
| C-H | [c]1ncc2scnc2n1 + [H] | 4.749 |
| C-H | [c]1ncnc2ncsc12 + [H] | 4.616 |
| C-H | [c]1nc2ncncc2s1 + [H] | 4.797 |